# Tautomeric equilibria, calculated (gas phase, 298.15 K, ±0.018 eV)

tautomer A       tautomer B       ΔH (A to B) (eV)  ΔG (A to B) (eV)
C#CCCC(C)=C(C)O  C#CCCC(C)C(C)=O  -0.468            -0.481
C#CCCC(C)C(=C)O  C#CCCC(C)C(C)=O  -0.496            -0.519